Conformers, calculated (gas phase, atoms numbered as in the SMILES, hydrogens last, from a machine-learned potential, ±0.1 kcal/mol)

O=C(O)[C@@H]1C[C@@H](CO)CCC1=O

conformer: shape | relative energy (kcal/mol)
1: O1-C2-O3-H13 179°; O1-C2-C4-C5 -52°; C5-C6-C7-O8 65°; C6-C7-O8-H20 -175°; hydrogen bond O3-H···O12 1.69 Å | 0.00
2: O1-C2-O3-H13 -179°; O1-C2-C4-C5 -58°; C5-C6-C7-O8 -178°; C6-C7-O8-H20 176°; hydrogen bond O3-H···O12 1.70 Å | 0.29
3: O1-C2-O3-H13 0°; O1-C2-C4-C5 104°; C5-C6-C7-O8 61°; C6-C7-O8-H20 180° | 0.39
4: O1-C2-O3-H13 172°; O1-C2-C4-C5 -26°; C5-C6-C7-O8 60°; C6-C7-O8-H20 -175°; hydrogen bond O3-H···O12 1.73 Å | 1.11
5: O1-C2-O3-H13 175°; O1-C2-C4-C5 -1°; C5-C6-C7-O8 62°; C6-C7-O8-H20 -178°; hydrogen bond O3-H···O12 2.04 Å | 1.13

O=C(O)[C@@H]1C[C@H](CO)CCC1=O

1: O1-C2-O3-H13 -179°; O1-C2-C4-C5 -57°; C5-C6-C7-O8 176°; C6-C7-O8-H20 -179°; hydrogen bond O3-H···O12 1.70 Å | 0.00
2: O1-C2-O3-H13 -179°; O1-C2-C4-C5 -58°; C5-C6-C7-O8 -63°; C6-C7-O8-H20 176°; hydrogen bond O3-H···O12 1.71 Å | 0.28
3: O1-C2-O3-H13 -178°; O1-C2-C4-C5 -59°; C5-C6-C7-O8 62°; C6-C7-O8-H20 -177°; hydrogen bond O3-H···O12 1.71 Å | 0.62
4: O1-C2-O3-H13 4°; O1-C2-C4-C5 24°; C5-C6-C7-O8 176°; C6-C7-O8-H20 180° | 0.71
5: O1-C2-O3-H13 4°; O1-C2-C4-C5 25°; C5-C6-C7-O8 63°; C6-C7-O8-H20 -177° | 0.88

O=C(O)[C@@H]1C[C@H](Cc2ccccc2)CCC1=O

1: O1-C2-O3-H18 -179°; O1-C2-C4-C5 -56°; C5-C6-C7-C8 175°; C6-C7-C8-C9 105°; hydrogen bond O3-H···O17 1.70 Å | 0.00
2: O1-C2-O3-H18 -179°; O1-C2-C4-C5 -57°; C5-C6-C7-C8 64°; C6-C7-C8-C9 78°; hydrogen bond O3-H···O17 1.71 Å | 0.35
3: O1-C2-O3-H18 -179°; O1-C2-C4-C5 -59°; C5-C6-C7-C8 62°; C6-C7-C8-C9 -103°; hydrogen bond O3-H···O17 1.71 Å | 0.37
4: O1-C2-O3-H18 -179°; O1-C2-C4-C5 -57°; C5-C6-C7-C8 -63°; C6-C7-C8-C9 89°; hydrogen bond O3-H···O17 1.71 Å | 0.58
5: O1-C2-O3-H18 4°; O1-C2-C4-C5 25°; C5-C6-C7-C8 174°; C6-C7-C8-C9 105° | 0.77